Reaction enthalpies from bond strengths (calculated, gas phase, 298.15 K, bond dissociation enthalpies in kcal/mol, ±0.6 kcal/mol)

O=C(O)N1CCC(c2ccccc2)C1 + O -> OO + O=CN1CCC(c2ccccc2)C1; broken O-C in O=C(O)N1CCC(c2ccccc2)C1 108.9, O-H in O 118.6; formed O-O in OO 50.1, C-H in O=CN1CCC(c2ccccc2)C1 93.9; ΔH 227.5 - 144.0 = 83.5 kcal/mol

O=C(O)N1CCCC1 + CCl -> C + O=C(O)N1CCCC1Cl; broken H-C in O=C(O)N1CCCC1 92.4, C-Cl in CCl 83.6; formed H-C in C 104.7, C-Cl in O=C(O)N1CCCC1Cl 80.0; ΔH 176.0 - 184.7 = -8.7 kcal/mol